# Conformers, computed (isolated molecules, atoms numbered as in the SMILES, hydrogens last, ±0.4 kJ/mol)

## CO[C@@H]1C[C@H]2[C@@H](CN[C@@]2(C)C(N)=O)O1

| conformer | shape | ΔE (kJ/mol) |
| --- | --- | --- |
| 1 | C1-O2-C3-C4 -175°; N8-C9-C11-N12 -3°; C9-C11-N12-H29 -177° | 0.0 |
| 2 | C1-O2-C3-C4 -176°; N8-C9-C11-N12 -177°; C9-C11-N12-H29 -178°; hydrogen bond N8-H···O13 2.12 Å | 12.6 |

## c1cnnc(CN[C@@H]2C[C@@H]3CSCN[C@@H]3S2)c1

| conformer | shape | ΔE (kJ/mol) |
| --- | --- | --- |
| 1 | N4-C5-C6-N7 52°; C5-C6-N7-C8 56°; C6-N7-C8-C9 -177°; C9 on C10 axial; S16 on C15 equatorial | 0.0 |
| 2 | N4-C5-C6-N7 -113°; C5-C6-N7-C8 64°; C6-N7-C8-C9 55°; C9 on C10 axial; S16 on C15 equatorial; hydrogen bond N14-H···N4 2.22 Å | 1.7 |
| 3 | N4-C5-C6-N7 -130°; C5-C6-N7-C8 -174°; C6-N7-C8-C9 -63°; C9 on C10 axial; S16 on C15 equatorial | 8.3 |
| 4 | N4-C5-C6-N7 42°; C5-C6-N7-C8 75°; C6-N7-C8-C9 -67°; C9 on C10 axial; S16 on C15 equatorial | 9.9 |
| 5 | N4-C5-C6-N7 -110°; C5-C6-N7-C8 66°; C6-N7-C8-C9 -73°; C9 on C10 axial; S16 on C15 equatorial | 10.1 |

## c1cnnc(CN[C@@H]2C[C@@H]3CSCN[C@H]3S2)c1

| conformer | shape | ΔE (kJ/mol) |
| --- | --- | --- |
| 1 | N4-C5-C6-N7 134°; C5-C6-N7-C8 172°; C6-N7-C8-C9 -177° | 0.0 |
| 2 | N4-C5-C6-N7 -63°; C5-C6-N7-C8 -72°; C6-N7-C8-C9 -170° | 0.1 |
| 3 | N4-C5-C6-N7 132°; C5-C6-N7-C8 -93°; C6-N7-C8-C9 68° | 0.2 |
| 4 | N4-C5-C6-N7 136°; C5-C6-N7-C8 -93°; C6-N7-C8-C9 66° | 0.4 |
| 5 | N4-C5-C6-N7 120°; C5-C6-N7-C8 -67°; C6-N7-C8-C9 -58° | 5.8 |

## c1cnnc(CN[C@@H]2C[C@H]3CSCN[C@@H]3S2)c1

| conformer | shape | ΔE (kJ/mol) |
| --- | --- | --- |
| 1 | N4-C5-C6-N7 44°; C5-C6-N7-C8 62°; C6-N7-C8-C9 180°; C9 on C10 equatorial; S16 on C15 equatorial | 0.0 |
| 2 | N4-C5-C6-N7 -28°; C5-C6-N7-C8 164°; C6-N7-C8-C9 64°; C9 on C10 equatorial; S16 on C15 equatorial | 2.7 |
| 3 | N4-C5-C6-N7 -116°; C5-C6-N7-C8 68°; C6-N7-C8-C9 60°; C9 on C10 equatorial; S16 on C15 equatorial | 2.9 |
| 4 | N4-C5-C6-N7 142°; C5-C6-N7-C8 -73°; C6-N7-C8-C9 -68°; C9 on C10 equatorial; S16 on C15 equatorial | 4.2 |
| 5 | N4-C5-C6-N7 -131°; C5-C6-N7-C8 -173°; C6-N7-C8-C9 -66°; C9 on C10 equatorial; S16 on C15 equatorial | 6.1 |

## c1cnnc(CN[C@@H]2C[C@H]3CSCN[C@H]3S2)c1

| conformer | shape | ΔE (kJ/mol) |
| --- | --- | --- |
| 1 | N4-C5-C6-N7 133°; C5-C6-N7-C8 177°; C6-N7-C8-C9 -178° | 0.0 |
| 2 | N4-C5-C6-N7 84°; C5-C6-N7-C8 65°; C6-N7-C8-C9 178° | 4.1 |
| 3 | N4-C5-C6-N7 -115°; C5-C6-N7-C8 73°; C6-N7-C8-C9 -96° | 10.5 |
| 4 | N4-C5-C6-N7 120°; C5-C6-N7-C8 -66°; C6-N7-C8-C9 -58°; C9 on C10 equatorial; S16 on C15 axial | 10.7 |
| 5 | N4-C5-C6-N7 52°; C5-C6-N7-C8 59°; C6-N7-C8-C9 178°; C9 on C10 axial; S16 on C15 equatorial | 11.0 |

## CCCNc1cccc(-c2ccccc2)c1

| conformer | shape | ΔE (kJ/mol) |
| --- | --- | --- |
| 1 | C1-C2-C3-N4 -180°; C2-C3-N4-C5 173°; C3-N4-C5-C6 20°; C8-C9-C10-C11 142° | 0.0 |
| 2 | C1-C2-C3-N4 61°; C2-C3-N4-C5 63°; C3-N4-C5-C6 -159°; C8-C9-C10-C11 -39° | 0.1 |
| 3 | C1-C2-C3-N4 60°; C2-C3-N4-C5 61°; C3-N4-C5-C6 -155°; C8-C9-C10-C11 -140° | 0.3 |
| 4 | C1-C2-C3-N4 64°; C2-C3-N4-C5 175°; C3-N4-C5-C6 -163°; C8-C9-C10-C11 141° | 0.9 |
| 5 | C1-C2-C3-N4 64°; C2-C3-N4-C5 172°; C3-N4-C5-C6 19°; C8-C9-C10-C11 -41° | 1.2 |